Weakest bonds of unstable molecules, computed (gas phase, 298.15 K, ±0.5 kcal/mol)

molecule: weakest bond; bond dissociation enthalpy (kcal/mol)
- C=C(C)CN(C)[N+](=O)[O-]: N-N; 47.9
- Nc1ccc(C=CCOO)cc1: O-O; 44.9
- CC(=O)C1CCN([N+](=O)[O-])C1: N-N; 46.1